**Calculated bond dissociation enthalpies (gas phase, 298.15 K, ±0.02 eV)**

O=C(O)C1CSC(F)S1

bond: radicals formed; bond dissociation enthalpy (eV)
C-O: O=[C]C1CSC(F)S1 + hydroxyl radical, [OH]; 4.747
C-C: O=[C]O + FC1S[CH]CS1; 3.570
C-F: O=C(O)C1CS[CH]S1 + fluorine atom, [F]; 4.394
O-H: [O]C(=O)C1CSC(F)S1 + hydrogen atom, [H]; 4.681
C-H: O=C(O)[C]1CSC(F)S1 + hydrogen atom, [H]; 3.618
C-H: O=C(O)C1[CH]SC(F)S1 + hydrogen atom, [H]; 4.078
C-H: O=C(O)C1CS[C](F)S1 + hydrogen atom, [H]; 4.134

NC(=O)CC[SiH3]

C-N: amino radical, [NH2] + O=[C]CC[SiH3]; 4.270
C-C: N[C]=O + [CH2]C[SiH3]; 3.691
C-C: [CH2]C(N)=O + [CH2][SiH3]; 3.624
C-Si: [CH2]CC(N)=O + [SiH3]; 3.726
N-H: [NH]C(=O)CC[SiH3] + hydrogen atom, [H]; 4.860
C-H: NC(=O)[CH]C[SiH3] + hydrogen atom, [H]; 3.961
C-H: NC(=O)C[CH][SiH3] + hydrogen atom, [H]; 4.193
Si-H: NC(=O)CC[SiH2] + hydrogen atom, [H]; 3.999

NS(=O)(=O)C1CCCNC1CCc1ccco1

N-S: amino radical, [NH2] + O=[S](=O)C1CCCNC1CCc1ccco1; 3.271
C-S: N[S](=O)=O + [CH]1CCCNC1CCc1ccco1; 3.222
C-C: NS(=O)(=O)C1[CH]NCCC1 + [CH2]Cc1ccco1; 3.570
C-C: [CH2]C1NCCCC1S(N)(=O)=O + [CH2]c1ccco1; 3.282
C-C: [CH2]CC1NCCCC1S(N)(=O)=O + [c]1ccco1; 4.891
N-H: [NH]S(=O)(=O)C1CCCNC1CCc1ccco1 + hydrogen atom, [H]; 4.552
C-H: NS(=O)(=O)[C]1CCCNC1CCc1ccco1 + hydrogen atom, [H]; 4.220
C-H: NS(=O)(=O)C1[CH]CCNC1CCc1ccco1 + hydrogen atom, [H]; 4.206
C-H: NS(=O)(=O)C1C[CH]CNC1CCc1ccco1 + hydrogen atom, [H]; 4.329
C-H: NS(=O)(=O)C1CC[CH]NC1CCc1ccco1 + hydrogen atom, [H]; 4.022
N-H: NS(=O)(=O)C1CCC[N]C1CCc1ccco1 + hydrogen atom, [H]; 4.137
C-H: NS(=O)(=O)C1CCCN[C]1CCc1ccco1 + hydrogen atom, [H]; 3.810
C-H: NS(=O)(=O)C1CCCNC1[CH]Cc1ccco1 + hydrogen atom, [H]; 4.264
C-H: NS(=O)(=O)C1CCCNC1C[CH]c1ccco1 + hydrogen atom, [H]; 3.644
C-H: NS(=O)(=O)C1CCCNC1CCc1[c]cco1 + hydrogen atom, [H]; 5.208
C-H: NS(=O)(=O)C1CCCNC1CCc1c[c]co1 + hydrogen atom, [H]; 5.185
C-H: NS(=O)(=O)C1CCCNC1CCc1cc[c]o1 + hydrogen atom, [H]; 5.183